# Calculated geometry and vibrations of NC(=O)CC(=O)OC[N+](=O)[O-], C4H6N2O5 (gas phase, Å, at the energy minimum)

17
NC(=O)CC(=O)OC[N+](=O)[O-] C4H6N2O5
C -0.06 0.09 -0.13
O -0.83 1.15 0.23
H 1.29 -2.99 -2.10
N 0.94 -2.32 -1.44
O -1.20 -2.84 -1.98
O 0.21 1.03 2.61
C -0.40 -2.16 -1.37
O 0.98 3.06 2.50
H -0.81 3.11 0.69
H 0.75 2.48 0.04
C -0.12 2.27 0.65
H -1.05 -1.60 0.58
O 1.14 0.17 -0.19
H 1.56 -1.64 -1.03
C -0.91 -1.11 -0.39
N 0.40 2.09 2.05
H -1.90 -0.80 -0.72

Harmonic vibrations (cm^-1): 26, 39, 49, 82, 106, 203, 308, 329, 357, 388, 416, 498, 524, 573, 594, 604, 694, 719, 763, 896, 914, 922, 967, 1106, 1121, 1142, 1193, 1222, 1303, 1361, 1386, 1392, 1415, 1446, 1478, 1627, 1643, 1773, 1813, 3056, 3128, 3153, 3210, 3576, 3720
Zero-point energy: 3.300 eV
Entropy at 298.15 K (vibrations below 60 cm^-1 counted as 60): 436.5 J/(mol K)
Rotational constants (GHz): 3.379, 0.498, 0.481